Distorted molecules, computed positions (bohr) and forces (hartree/bohr, ±0.00018). Atoms in the order of the SMILES, hydrogens last

**C#CCC[C@@H](Cl)C#CC**

Energy above the relaxed shape: 0.2601 hartree

atom x y z Fx Fy Fz
C1 1.360 2.337 -6.073 -0.0148 0.2554 -0.1093
C2 1.617 0.316 -5.578 0.0104 -0.3044 0.1517
C3 1.441 -2.088 -3.850 -0.0690 -0.0144 -0.0434
C4 0.786 -1.906 -0.914 0.1717 0.1689 -0.1988
C5 -0.728 -0.099 -0.187 -0.1648 0.0868 -0.0006
Cl6 -3.804 -2.124 -1.209 -0.0321 -0.0074 0.0031
C7 -1.053 0.120 2.492 -0.0169 0.0312 -0.0012
C8 -1.655 0.964 4.553 0.0325 -0.0147 -0.0441
C9 -1.247 1.600 7.099 0.0855 -0.0562 0.0341
H10 1.617 3.647 -7.574 -0.0074 0.0179 0.0100
H11 3.014 -3.234 -4.278 0.0246 -0.0104 0.0081
H12 -0.225 -3.381 -4.722 0.0328 0.0327 0.0166
H13 0.967 -3.372 -0.048 0.0259 -0.1693 0.1057
H14 2.784 -0.004 -0.546 -0.0245 -0.0520 0.0051
H15 -1.645 1.442 -1.681 0.0483 -0.0280 0.0477
H16 -2.747 2.575 7.705 -0.0441 0.0559 0.0337
H17 -1.495 -0.259 8.131 0.0089 0.0181 -0.0045
H18 0.946 2.289 7.576 -0.0670 -0.0102 -0.0138

**COCCSCNC(C)=O**

Energy above the relaxed shape: 0.3760 hartree

atom x y z Fx Fy Fz
C1 -2.806 -3.049 2.855 0.1134 0.0872 0.1903
O2 -0.615 -0.926 2.863 -0.0197 -0.0342 -0.0021
C3 -1.583 1.427 3.721 -0.0964 -0.1285 -0.0055
C4 -2.806 2.607 1.618 -0.1561 0.0743 0.0095
S5 -1.553 4.126 -0.959 0.0255 -0.0555 -0.0496
C6 -1.197 0.855 -2.990 0.4035 0.2823 -0.0439
N7 1.265 -0.525 -2.460 -0.0132 0.0454 -0.2171
C8 3.788 -0.033 -3.291 -0.1750 0.0565 -0.1897
C9 5.693 -1.493 -2.383 0.1305 0.0541 -0.0257
O10 3.646 0.998 -5.551 0.0432 -0.0185 0.0789
H11 -4.059 -2.708 1.648 -0.1135 0.0352 -0.0901
H12 -1.748 -4.486 2.469 0.0590 -0.0904 -0.0297
H13 -3.117 -3.200 5.133 -0.0132 0.0052 -0.0626
H14 -2.819 0.941 5.405 0.0081 0.0187 -0.0200
H15 -0.487 2.776 4.032 0.1335 0.0928 0.0549
H16 -4.615 1.673 1.140 0.0117 -0.0094 -0.0107
H17 -4.150 4.530 2.333 0.0406 -0.0449 0.0000
H18 -2.435 -0.092 -3.000 -0.3119 -0.2314 0.0103
H19 -0.500 1.537 -4.909 -0.0309 -0.0001 0.0163
H20 1.321 -0.727 -0.915 0.0045 -0.0587 0.3013
H21 5.567 -1.761 -0.594 -0.0212 -0.0328 0.1213
H22 6.441 -3.127 -3.275 -0.0021 -0.0061 -0.0196
H23 7.303 0.127 -2.168 -0.0204 -0.0411 -0.0167

**C=CC/C(=N/COC(C)=O)OC**

Energy above the relaxed shape: 0.0127 hartree

atom x y z Fx Fy Fz
C1 -0.710 -1.301 4.346 -0.0065 -0.0052 -0.0056
C2 1.297 0.083 4.842 0.0169 0.0148 -0.0107
C3 2.800 1.596 2.866 -0.0234 0.0084 0.0165
C4 1.344 1.986 0.484 -0.0076 -0.0130 0.0033
N5 1.689 0.443 -1.320 -0.0065 0.0093 -0.0168
C6 0.092 0.698 -3.564 0.0068 0.0022 0.0048
O7 0.122 -1.669 -4.878 -0.0044 0.0032 0.0024
C8 -1.286 -3.516 -3.786 0.0025 0.0389 0.0241
C9 -0.970 -5.856 -5.182 0.0023 -0.0492 0.0092
O10 -2.522 -3.144 -1.882 0.0066 -0.0099 -0.0175
O11 -0.498 3.766 0.387 -0.0004 -0.0222 -0.0339
C12 -1.059 5.315 2.387 0.0572 0.0270 0.0291
H13 -1.621 -2.307 5.824 -0.0060 -0.0068 0.0105
H14 -1.479 -1.551 2.485 -0.0012 0.0017 -0.0073
H15 2.006 0.184 6.750 0.0020 0.0011 0.0028
H16 3.205 3.453 3.691 0.0084 -0.0055 -0.0005
H17 4.462 0.571 2.352 0.0137 -0.0014 0.0002
H18 0.897 2.083 -4.910 -0.0037 -0.0090 0.0085
H19 -1.861 1.204 -3.101 0.0046 -0.0015 -0.0005
H20 -2.369 -7.238 -4.509 0.0053 0.0053 -0.0023
H21 0.932 -6.706 -4.843 -0.0134 0.0112 -0.0018
H22 -1.202 -5.635 -7.172 0.0003 0.0058 -0.0129
H23 -2.617 6.418 1.889 -0.0252 0.0144 -0.0081
H24 0.626 6.656 2.688 -0.0254 -0.0145 0.0010
H25 -1.392 4.311 4.128 -0.0032 -0.0051 0.0054

**C=CCCSCC(C)=O**

Energy above the relaxed shape: 0.1578 hartree

atom x y z Fx Fy Fz
C1 -3.869 3.676 5.468 0.0550 0.0262 -0.1639
C2 -2.226 2.082 4.386 0.0327 -0.0137 -0.0162
C3 -0.922 2.482 1.904 -0.1775 0.0210 -0.0582
C4 -2.001 0.162 -0.150 -0.0040 0.0323 0.1331
S5 -1.196 0.199 -3.062 0.0339 0.0189 -0.1385
C6 2.256 0.217 -3.105 0.0141 -0.0522 -0.0225
C7 3.013 -2.424 -2.043 -0.0092 0.0512 0.0880
C8 2.943 -4.713 -3.517 -0.0036 0.1990 -0.2000
O9 3.359 -2.456 0.325 -0.0026 -0.0080 -0.0532
H10 -4.061 3.136 7.124 -0.0486 -0.0274 0.1609
H11 -4.246 5.407 4.404 -0.0078 -0.0039 0.0183
H12 -1.576 0.306 5.302 -0.0101 0.0151 0.0021
H13 -1.856 4.340 0.976 0.0330 -0.0361 0.0201
H14 0.896 2.328 1.717 0.1056 -0.0020 0.0019
H15 -4.090 0.262 -0.224 0.0116 -0.0079 0.0105
H16 -1.149 -1.451 0.738 -0.0129 -0.0172 0.0123
H17 3.292 0.436 -4.942 -0.0283 0.0020 0.0053
H18 2.961 1.640 -1.936 0.0099 0.0195 0.0236
H19 4.662 -4.497 -4.934 -0.0252 -0.0049 0.0265
H20 3.235 -6.105 -2.627 0.0260 -0.1998 0.1245
H21 1.403 -4.582 -4.988 0.0082 -0.0122 0.0253

**S=C=NCC1CC1**

Energy above the relaxed shape: 0.0066 hartree

atom x y z Fx Fy Fz
S1 -4.401 -5.700 1.285 -0.0033 -0.0130 -0.0008
C2 -3.969 -2.869 0.548 0.0061 0.0220 0.0042
N3 -3.758 -0.651 0.171 -0.0056 -0.0138 0.0019
C4 -1.995 1.343 -0.240 0.0235 -0.0118 -0.0254
C5 0.610 0.348 -1.146 -0.0438 -0.0207 -0.0025
C6 2.364 -0.738 0.803 -0.0179 0.0053 0.0327
C7 2.863 1.733 -0.423 0.0392 0.0270 -0.0151
H8 -2.766 2.523 -1.737 -0.0007 0.0054 0.0037
H9 -1.742 2.418 1.467 -0.0017 0.0052 0.0074
H10 0.504 -0.710 -2.935 0.0031 0.0113 0.0079
H11 1.694 -0.643 2.787 0.0050 -0.0021 -0.0159
H12 3.455 -2.382 0.404 0.0062 -0.0048 -0.0061
H13 2.676 3.491 0.649 -0.0011 -0.0093 -0.0017
H14 4.402 1.831 -1.823 -0.0092 -0.0007 0.0098

**CO/C=C\[C@@H](C=O)COC**

Energy above the relaxed shape: 0.0424 hartree

atom x y z Fx Fy Fz
C1 0.128 6.587 3.543 0.0639 -0.0552 0.0861
O2 0.804 4.083 2.662 -0.0477 0.0044 0.0009
C3 -1.437 2.667 2.233 0.0215 0.0529 0.0143
C4 -1.305 0.666 0.821 -0.0202 -0.0606 -0.0138
C5 1.086 -0.524 -0.148 0.0133 0.0174 -0.0036
C6 2.301 -2.268 1.889 -0.0419 0.0873 -0.0385
O7 3.463 -4.030 1.374 0.0499 -0.0877 -0.0172
C8 0.813 -1.900 -2.655 -0.0376 -0.0320 0.0366
O9 -1.339 -3.721 -2.335 0.0364 0.0485 0.0392
C10 -1.469 -5.295 -4.319 -0.0134 0.0169 -0.0609
H11 1.996 7.330 4.069 -0.0075 0.0066 -0.0060
H12 -0.702 7.693 2.253 -0.0373 0.0367 -0.0493
H13 -0.848 6.437 5.447 0.0003 0.0029 -0.0278
H14 -3.220 3.512 2.932 0.0155 -0.0081 -0.0011
H15 -3.033 -0.503 0.728 0.0105 0.0096 -0.0053
H16 2.412 1.151 -0.447 -0.0077 -0.0237 0.0058
H17 2.192 -1.451 3.670 -0.0054 0.0113 0.0490
H18 0.249 -0.610 -4.051 -0.0044 0.0174 -0.0255
H19 2.460 -2.988 -3.180 0.0061 0.0005 0.0005
H20 -1.886 -4.079 -6.125 0.0041 -0.0277 0.0223
H21 -2.958 -6.602 -3.962 -0.0136 -0.0094 -0.0027
H22 0.236 -6.333 -4.645 0.0152 -0.0081 -0.0031

**CC(=O)NCOC(=O)/C=C\[Si](C)(C)C**

Energy above the relaxed shape: 0.0197 hartree

atom x y z Fx Fy Fz
C1 7.548 -2.037 -4.724 -0.0148 0.0107 -0.0027
C2 5.599 -0.165 -5.729 -0.0087 0.0170 -0.0053
O3 6.204 1.710 -6.965 -0.0102 -0.0266 0.0162
N4 3.035 -0.693 -5.119 0.0691 0.0035 -0.0163
C5 1.192 1.043 -5.639 -0.0375 0.0263 -0.0490
O6 0.650 2.772 -3.672 -0.0043 0.0011 0.0326
C7 -0.320 1.705 -1.542 -0.0059 -0.0189 -0.0062
O8 -0.797 -0.558 -1.308 0.0097 0.0215 -0.0101
C9 -0.814 3.567 0.433 0.0060 0.0389 0.0052
C10 -1.885 3.038 2.689 0.0074 -0.0284 -0.0325
Si11 -3.039 -0.151 3.859 -0.0209 0.0261 0.0161
C12 -0.446 -2.383 4.334 -0.0007 -0.0233 -0.0126
C13 -4.324 0.789 7.112 -0.0435 -0.0345 -0.0258
C14 -5.762 -1.353 1.921 0.0054 0.0213 -0.0106
H15 8.541 -1.130 -3.173 0.0001 0.0005 0.0018
H16 6.641 -3.745 -4.049 0.0027 -0.0036 -0.0004
H17 8.909 -2.405 -6.204 0.0005 -0.0031 -0.0020
H18 2.708 -2.069 -3.921 -0.0076 -0.0165 0.0143
H19 1.742 2.330 -7.287 -0.0034 -0.0237 0.0249
H20 -0.602 0.078 -6.104 0.0086 0.0034 0.0016
H21 -0.244 5.569 -0.042 -0.0068 -0.0257 0.0044
H22 -2.152 4.609 3.866 -0.0033 0.0203 0.0176
H23 1.075 -1.584 5.417 0.0051 0.0032 0.0083
H24 -1.185 -4.101 5.277 0.0064 0.0084 -0.0027
H25 0.340 -2.947 2.495 -0.0027 -0.0001 0.0061
H26 -2.953 1.496 8.317 0.0284 0.0168 0.0235
H27 -5.923 2.138 6.964 0.0108 -0.0049 -0.0005
H28 -5.148 -0.935 8.050 0.0078 0.0145 -0.0076
H29 -5.016 -1.882 0.062 -0.0062 0.0003 0.0032
H30 -6.550 -2.974 2.820 -0.0068 -0.0146 0.0062
H31 -7.315 0.064 1.686 0.0155 -0.0100 0.0023

**CP(C)COCOC[C@@H]1CO1**

Energy above the relaxed shape: 0.0244 hartree

atom x y z Fx Fy Fz
C1 -3.114 -0.634 5.707 -0.0004 0.0003 0.0002
P2 -3.051 1.901 3.340 0.0002 -0.0001 0.0004
C3 -4.372 0.197 0.624 0.0002 -0.0006 0.0002
C4 0.317 1.817 2.484 0.0001 -0.0003 -0.0004
O5 1.174 -0.667 1.889 -0.0007 0.0004 0.0002
C6 3.757 -0.733 1.323 0.0007 0.0000 0.0002
O7 4.417 0.631 -0.836 -0.0010 0.0013 0.0008
C8 3.721 -0.521 -3.151 0.0048 -0.0118 -0.0004
C9 0.943 -0.381 -3.716 0.0473 -0.1206 0.0290
C10 0.069 0.279 -6.252 0.0026 -0.0339 -0.0362
O11 0.103 1.792 -4.185 -0.0562 0.1713 0.0027
H12 -2.210 0.012 7.441 0.0001 0.0000 -0.0001
H13 -5.075 -1.083 6.150 0.0001 0.0001 0.0000
H14 -2.162 -2.327 5.031 0.0000 -0.0002 -0.0001
H15 -3.552 -1.684 0.436 0.0000 0.0002 0.0000
H16 -4.011 1.276 -1.092 -0.0002 0.0002 -0.0002
H17 -6.408 0.022 0.868 -0.0001 0.0001 -0.0001
H18 1.410 2.570 4.075 0.0000 0.0002 0.0000
H19 0.599 3.076 0.871 0.0000 0.0001 0.0003
H20 4.851 0.115 2.856 -0.0001 -0.0001 -0.0001
H21 4.225 -2.733 1.103 0.0000 0.0002 -0.0001
H22 4.316 -2.505 -3.156 0.0017 0.0003 0.0003
H23 4.762 0.492 -4.606 -0.0002 0.0007 -0.0003
H24 -0.285 -1.499 -2.526 0.0019 -0.0105 0.0013
H25 1.444 0.681 -7.715 -0.0002 0.0015 0.0013
H26 -1.756 -0.390 -6.890 -0.0007 0.0013 0.0012